**Conformers (computed, gas phase, atoms numbered as in the SMILES, hydrogens last, ±0.4 kJ/mol)**

CC(=O)OC(=C=O)Cc1ccc(Cl)cc1

| conformer | shape | ΔE (kJ/mol) |
| --- | --- | --- |
| 1 | C1-C2-O4-C5 179°; C2-O4-C5-C6 -1°; O4-C5-C8-C9 -63°; C5-C8-C9-C10 -50° | 0.0 |
| 2 | C1-C2-O4-C5 -174°; C2-O4-C5-C6 -122°; O4-C5-C8-C9 43°; C5-C8-C9-C10 -107° | 10.9 |
| 3 | C1-C2-O4-C5 -173°; C2-O4-C5-C6 -122°; O4-C5-C8-C9 43°; C5-C8-C9-C10 73° | 11.0 |
| 4 | C1-C2-O4-C5 173°; C2-O4-C5-C6 120°; O4-C5-C8-C9 -43°; C5-C8-C9-C10 108° | 11.0 |

NC[C@@H]1Nc2c(C(=O)O)[nH]c(C(F)F)c2C[C@@H]1[N+](=O)[O-]

| conformer | shape | ΔE (kJ/mol) |
| --- | --- | --- |
| 1 | H21-N1-C2-C3 151°; N1-C2-C3-N4 176°; C5-C6-C7-O8 0°; C6-C7-O9-H27 -180°; N10-C11-C12-F13 132° | 0.0 |
| 2 | H21-N1-C2-C3 163°; N1-C2-C3-N4 -60°; C5-C6-C7-O8 180°; C6-C7-O9-H27 180°; N10-C11-C12-F13 136° | 2.1 |
| 3 | H21-N1-C2-C3 164°; N1-C2-C3-N4 -63°; C5-C6-C7-O8 -180°; C6-C7-O9-H27 -179°; N10-C11-C12-F13 11° | 4.4 |
| 4 | H21-N1-C2-C3 -78°; N1-C2-C3-N4 -64°; C5-C6-C7-O8 0°; C6-C7-O9-H27 179°; N10-C11-C12-F13 -20° | 4.9 |
| 5 | H21-N1-C2-C3 78°; N1-C2-C3-N4 -59°; C5-C6-C7-O8 0°; C6-C7-O9-H27 180°; N10-C11-C12-F13 -2° | 5.9 |

COC(=O)CCC(=O)C(C)C

| conformer | shape | ΔE (kJ/mol) |
| --- | --- | --- |
| 1 | C1-O2-C3-O4 -1°; O2-C3-C5-C6 -167°; C3-C5-C6-C7 66°; C5-C6-C7-O8 18°; C6-C7-C9-C10 86° | 0.0 |
| 2 | C1-O2-C3-O4 -1°; O2-C3-C5-C6 -167°; C3-C5-C6-C7 65°; C5-C6-C7-O8 19°; C6-C7-C9-C10 79° | 3.7 |
| 3 | C1-O2-C3-O4 1°; O2-C3-C5-C6 -176°; C3-C5-C6-C7 -179°; C5-C6-C7-O8 -6°; C6-C7-C9-C10 -85° | 6.5 |
| 4 | C1-O2-C3-O4 3°; O2-C3-C5-C6 20°; C3-C5-C6-C7 61°; C5-C6-C7-O8 13°; C6-C7-C9-C10 -150° | 6.6 |

O=C(O)c1ccc(-c2ccccc2)cc1

| conformer | shape | ΔE (kJ/mol) |
| --- | --- | --- |
| 1 | O1-C2-O3-H16 0°; O1-C2-C4-C5 -178°; C6-C7-C8-C9 -141° | 0.0 |
| 2 | O1-C2-O3-H16 -172°; O1-C2-C4-C5 -158°; C6-C7-C8-C9 38° | 25.3 |

c1cc2sc(/N=N/Cn3cnc4c3CO4)cc2cn1

| conformer | shape | ΔE (kJ/mol) |
| --- | --- | --- |
| 1 | S4-C5-N6-N7 -176°; N6-N7-C8-N9 132°; N7-C8-N9-C10 82° | 0.0 |
| 2 | S4-C5-N6-N7 -173°; N6-N7-C8-N9 -130°; N7-C8-N9-C10 -118° | 1.0 |
| 3 | S4-C5-N6-N7 -178°; N6-N7-C8-N9 -141°; N7-C8-N9-C10 116° | 1.2 |
| 4 | S4-C5-N6-N7 -175°; N6-N7-C8-N9 -121°; N7-C8-N9-C10 85° | 2.5 |
| 5 | S4-C5-N6-N7 -178°; N6-N7-C8-N9 -116°; N7-C8-N9-C10 81° | 2.6 |

S=C(S)Cc1ccc(Cl)cc1

| conformer | shape | ΔE (kJ/mol) |
| --- | --- | --- |
| 1 | S1-C2-S3-H12 -2°; S1-C2-C4-C5 94°; C2-C4-C5-C6 98° | 0.0 |
| 2 | S1-C2-S3-H12 -175°; S1-C2-C4-C5 123°; C2-C4-C5-C6 -62° | 1.9 |